Computed conformers (gas phase, atoms numbered as in the SMILES, hydrogens last, machine-learned potential, ±0.1 kcal/mol)

**CONC(F)(F)N(O)c1cnc2ncnc(CN)c2c1**

conformer  shape                                                                                         energy above the lowest (kcal/mol)
1          C1-O2-N3-C4 114°; O2-N3-C4-F5 -73°; N3-C4-N7-O8 48°; C4-N7-O8-H25 112°; C4-N7-C9-C10 104°     0.00
2          C1-O2-N3-C4 110°; O2-N3-C4-F5 -83°; N3-C4-N7-O8 50°; C4-N7-O8-H25 -103°; C4-N7-C9-C10 78°     0.05
3          C1-O2-N3-C4 -115°; O2-N3-C4-F5 -62°; N3-C4-N7-O8 176°; C4-N7-O8-H25 -104°; C4-N7-C9-C10 90°   0.41
4          C1-O2-N3-C4 117°; O2-N3-C4-F5 -68°; N3-C4-N7-O8 179°; C4-N7-O8-H25 107°; C4-N7-C9-C10 -84°    1.28
5          C1-O2-N3-C4 -117°; O2-N3-C4-F5 -168°; N3-C4-N7-O8 -160°; C4-N7-O8-H25 89°; C4-N7-C9-C10 -31°  1.94

**CNN[C@@H](NN)[C@H](O)c1nnc(C(F)(F)F)o1**

conformer  shape                                                                                                                       energy above the lowest (kcal/mol)
1          C1-N2-N3-C4 -163°; N2-N3-C4-N5 69°; N3-C4-N5-N6 56°; C4-N5-N6-H25 169°; N3-C4-C7-O8 -174°; hydrogen bond N3-H···N10 2.28 Å  0.00
2          C1-N2-N3-C4 -142°; N2-N3-C4-N5 157°; N3-C4-N5-N6 51°; C4-N5-N6-H25 156°; N3-C4-C7-O8 -178°                                  0.61
3          C1-N2-N3-C4 -85°; N2-N3-C4-N5 155°; N3-C4-N5-N6 58°; C4-N5-N6-H25 157°; N3-C4-C7-O8 -53°                                    1.75
4          C1-N2-N3-C4 139°; N2-N3-C4-N5 59°; N3-C4-N5-N6 -172°; C4-N5-N6-H25 85°; N3-C4-C7-O8 168°                                    2.00
5          C1-N2-N3-C4 -168°; N2-N3-C4-N5 -54°; N3-C4-N5-N6 -138°; C4-N5-N6-H25 -31°; N3-C4-C7-O8 -68°                                 2.72

**COC(=O)COCOCc1ccco1**

conformer  shape                                                                                    energy above the lowest (kcal/mol)
1          C1-O2-C3-O4 0°; O2-C3-C5-O6 -175°; C3-C5-O6-C7 -77°; C5-O6-C7-O8 -67°; O6-C7-O8-C9 -65°  0.00
2          C1-O2-C3-O4 -1°; O2-C3-C5-O6 173°; C3-C5-O6-C7 77°; C5-O6-C7-O8 66°; O6-C7-O8-C9 67°     0.67
3          C1-O2-C3-O4 1°; O2-C3-C5-O6 4°; C3-C5-O6-C7 -83°; C5-O6-C7-O8 -67°; O6-C7-O8-C9 -67°     1.80
4          C1-O2-C3-O4 0°; O2-C3-C5-O6 12°; C3-C5-O6-C7 -174°; C5-O6-C7-O8 -64°; O6-C7-O8-C9 -64°   2.04

**C=C[C@@H](OC)OC/C=C/C**

conformer  shape                                                                                       energy above the lowest (kcal/mol)
1          C1-C2-C3-O4 -132°; C2-C3-O4-C5 61°; C2-C3-O6-C7 170°; C3-O6-C7-C8 -72°; O6-C7-C8-C9 120°    0.00
2          C1-C2-C3-O4 -132°; C2-C3-O4-C5 62°; C2-C3-O6-C7 171°; C3-O6-C7-C8 -174°; O6-C7-C8-C9 -122°  0.38
3          C1-C2-C3-O4 7°; C2-C3-O4-C5 -172°; C2-C3-O6-C7 -63°; C3-O6-C7-C8 180°; O6-C7-C8-C9 122°     0.51
4          C1-C2-C3-O4 5°; C2-C3-O4-C5 -173°; C2-C3-O6-C7 -61°; C3-O6-C7-C8 -169°; O6-C7-C8-C9 1°      0.61
5          C1-C2-C3-O4 -133°; C2-C3-O4-C5 61°; C2-C3-O6-C7 166°; C3-O6-C7-C8 88°; O6-C7-C8-C9 111°     1.13

**COCC1C=CC=CC=C1**

conformer  shape                               energy above the lowest (kcal/mol)
1          C1-O2-C3-C4 180°; O2-C3-C4-C5 61°   0.00
2          C1-O2-C3-C4 176°; O2-C3-C4-C5 172°  1.46
3          C1-O2-C3-C4 71°; O2-C3-C4-C5 -83°   2.59
4          C1-O2-C3-C4 70°; O2-C3-C4-C5 179°   2.67
5          C1-O2-C3-C4 -83°; O2-C3-C4-C5 74°   3.27

**NC(=O)[C@H]1C=C[C@@H](CF)C=C1**

conformer  shape                                                    energy above the lowest (kcal/mol)
1          H12-N1-C2-O3 7°; N1-C2-C4-C5 -53°; C6-C7-C8-F9 62°       0.00
2          H12-N1-C2-O3 3°; N1-C2-C4-C5 -24°; C6-C7-C8-F9 -61°      1.53
3          H12-N1-C2-O3 -175°; N1-C2-C4-C5 132°; C6-C7-C8-F9 -174°  3.05
4          H12-N1-C2-O3 -174°; N1-C2-C4-C5 61°; C6-C7-C8-F9 62°     5.53